Computed acidities (gas phase, 298.15 K, machine-learned potential, ±1.9 kJ/mol)

**Brc1ccn[nH]1**

| ion formed | atom | deprotonation enthalpy (kJ/mol) |
| --- | --- | --- |
| Brc1ccn[n-]1 | N | 1433 |

**C=CCOP(=O)(O)OC**

| ion formed | atom | deprotonation enthalpy (kJ/mol) |
| --- | --- | --- |
| C=CCOP(=O)([O-])OC | O | 1375 |

**SCC=Cc1cccs1**

| ion formed | atom | deprotonation enthalpy (kJ/mol) |
| --- | --- | --- |
| [S-]CC=Cc1cccs1 | S | 1457 |

**CCC(=O)CN**

| ion formed | atom | deprotonation enthalpy (kJ/mol) |
| --- | --- | --- |
| C[CH-]C(=O)CN | C | 1523 |
| CCC(=O)[CH-]N | C | 1528 |
| CCC(=O)C[NH-] | N | 1611 |